Calculated electron affinities of radicals (isolated molecules, 298.15 K, ±0.02 eV)

radical	anion	electron affinity (eV)
COC([O])(Cc1ccc(F)cc1)C(C)(C)C	COC([O-])(Cc1ccc(F)cc1)C(C)(C)C	2.792
COC([O])(C[SiH3])c1ccco1	COC([O-])(C[SiH3])c1ccco1	3.028
COC([O])(C[N+](=O)[O-])N(C)C	COC([O-])(C[N+](=O)[O-])N(C)C	3.109
COC([O])(C[N+](=O)[O-])c1ccc(C(F)(F)F)cc1	COC([O-])(C[N+](=O)[O-])c1ccc(C(F)(F)F)cc1	3.717